Isomers of C9H14N5O3P (computed, isolated molecules, 298.15 K, ±1.2 kJ/mol)

| isomer | ΔH relative to the lowest isomer listed (kJ/mol) |
| --- | --- |
| CP(C)[C@](CO)(c1n[nH]c(C(N)=O)n1)[C@H](O)C#N | 0 |
| CP(C)[C@](CO)(c1n[nH]c(C(N)=O)n1)[C@@H](O)C#N | 6 |